# Computed vibrations (isolated molecules, harmonic)

## CC(=O)CCC(=O)OO, C5H8O4

Harmonic vibrations (cm^-1): 28, 53, 79, 118, 191, 206, 276, 321, 403, 454, 463, 474, 590, 626, 679, 778, 853, 909, 947, 960, 1003, 1047, 1092, 1189, 1207, 1249, 1267, 1384, 1403, 1419, 1453, 1464, 1475, 1487, 1502, 1778, 1792, 3044, 3052, 3073, 3099, 3117, 3136, 3166, 3528
Zero-point energy: 345.9 kJ/mol
Entropy at 298.15 K (vibrations below 60 cm^-1 counted as 60): 412.4 J/(mol K)
Rotational constants (GHz): 3.566, 0.882, 0.849

## C=Cc1cccc(OC(F)(F)F)c1, C9H7F3O

Harmonic vibrations (cm^-1): 19, 25, 76, 108, 199, 216, 232, 343, 359, 422, 441, 454, 526, 533, 559, 625, 638, 664, 713, 725, 753, 807, 883, 892, 913, 929, 977, 991, 1015, 1018, 1078, 1108, 1182, 1192, 1210, 1254, 1274, 1295, 1321, 1341, 1362, 1462, 1486, 1529, 1638, 1654, 1684, 3155, 3162, 3186, 3203, 3219, 3240, 3248
Zero-point energy: 374.1 kJ/mol
Entropy at 298.15 K (vibrations below 60 cm^-1 counted as 60): 440.4 J/(mol K)
Rotational constants (GHz): 1.314, 0.546, 0.413

## NC[C@@H](Cc1c[nH]nn1)[C@H]1CCCc2cncnc21, C13H18N6

Harmonic vibrations (cm^-1): 56, 60, 72, 97, 105, 122, 149, 174, 215, 221, 252, 307, 323, 326, 350, 368, 398, 426, 436, 475, 518, 545, 562, 591, 608, 647, 670, 719, 722, 764, 809, 818, 824, 857, 869, 889, 907, 916, 948, 963, 984, 988, 1001, 1021, 1039, 1057, 1065, 1080, 1096, 1111, 1128, 1139, 1142, 1175, 1193, 1200, 1219, 1235, 1238, 1253, 1263, 1277, 1288, 1298, 1317, 1325, 1337, 1366, 1373, 1375, 1379, 1384, 1401, 1409, 1430, 1434, 1476, 1489, 1493, 1496, 1498, 1504, 1506, 1594, 1594, 1624, 1660, 3008, 3019, 3027, 3028, 3039, 3043, 3046, 3064, 3084, 3088, 3095, 3109, 3155, 3175, 3288, 3492, 3584, 3661
Zero-point energy: 825.6 kJ/mol
Entropy at 298.15 K (vibrations below 60 cm^-1 counted as 60): 527.0 J/(mol K)
Rotational constants (GHz): 0.480, 0.408, 0.390

## C[C@@](O)(C#N)CN, C4H8N2O

Harmonic vibrations (cm^-1): 114, 175, 192, 234, 264, 287, 365, 410, 469, 581, 594, 640, 708, 852, 918, 949, 992, 1090, 1106, 1141, 1227, 1270, 1334, 1392, 1420, 1440, 1490, 1501, 1506, 1663, 2278, 3026, 3056, 3104, 3143, 3150, 3519, 3614, 3697
Zero-point energy: 328.4 kJ/mol
Entropy at 298.15 K (vibrations below 60 cm^-1 counted as 60): 356.7 J/(mol K)
Rotational constants (GHz): 2.969, 2.612, 1.907